**Reaction enthalpies from bond strengths (computed, isolated molecules, 298.15 K, bond dissociation enthalpies in kcal/mol, ±0.5 kcal/mol)**

C=CCC(C)C(C)(C)C + N (ammonia) → CN (methylamine) + C=CCCC(C)(C)C
Broken: C-C in C=CCC(C)C(C)(C)C 87.2, N-H in N (ammonia) 107.2
Formed: C-N in CN (methylamine) 84.2, C-H in C=CCCC(C)(C)C 99.8
ΔH = 194.4 - 184.0 = 10.4 kcal/mol

C=CCC(C)C=C + BrBr (bromine) → C=CC(C)Br + C=CCBr
Broken: C-C in C=CCC(C)C=C 59.1, Br-Br in BrBr (bromine) 46.0
Formed: C-Br in C=CC(C)Br 56.4, C-Br in C=CCBr 56.1
ΔH = 105.1 - 112.5 = -7.4 kcal/mol

C=CCC(C)N=[N+]=[N-] + C (methane) → C=CC (propene) + CC(C)N=[N+]=[N-]
Broken: C-C in C=CCC(C)N=[N+]=[N-] 101.4, C-H in C (methane) 104.7
Formed: C-C in C=CC (propene) 101.1, C-H in CC(C)N=[N+]=[N-] 102.9
ΔH = 206.1 - 204.0 = 2.1 kcal/mol

C=CCC(C)OC + N (ammonia) → C=CCC(N)OC + C (methane)
Broken: C-C in C=CCC(C)OC 86.3, N-H in N (ammonia) 107.2
Formed: C-N in C=CCC(N)OC 88.3, C-H in C (methane) 104.7
ΔH = 193.5 - 193.0 = 0.5 kcal/mol

C=CCC(C)S + ClCl (chlorine) → C=CCCl + CC(S)Cl
Broken: C-C in C=CCC(C)S 69.4, Cl-Cl in ClCl (chlorine) 57.8
Formed: C-Cl in C=CCCl 69.4, C-Cl in CC(S)Cl 77.3
ΔH = 127.2 - 146.7 = -19.5 kcal/mol